## Deprotonation enthalpies, calculated (isolated molecules, 298.15 K, ±0.02 eV)

### COC(=O)CNC(=O)c1cccc(Br)c1

{"ion_formed": "COC(=O)C[N-]C(=O)c1cccc(Br)c1", "atom": "N", "deprotonation_enthalpy_ev": 14.943}
{"ion_formed": "COC(=O)[CH-]NC(=O)c1cccc(Br)c1", "atom": "C", "deprotonation_enthalpy_ev": 15.309}

### O=C(O)C1CC(Cc2ccccc2)CO1

{"ion_formed": "O=C([O-])C1CC(Cc2ccccc2)CO1", "atom": "O", "deprotonation_enthalpy_ev": 14.834}
{"ion_formed": "O=C(O)[C-]1CC(Cc2ccccc2)CO1", "atom": "C", "deprotonation_enthalpy_ev": 16.098}

### CC(C)C1CC(=O)N(C(N)=O)C1

{"ion_formed": "CC(C)C1[CH-]C(=O)N(C(N)=O)C1", "atom": "C", "deprotonation_enthalpy_ev": 15.527}
{"ion_formed": "CC(C)C1CC(=O)N(C([NH-])=O)C1", "atom": "N", "deprotonation_enthalpy_ev": 15.627}

### Clc1ccc(-c2cc[nH]n2)cc1

{"ion_formed": "Clc1ccc(-c2cc[n-]n2)cc1", "atom": "N", "deprotonation_enthalpy_ev": 14.888}

### CC(=O)OCCC(C)C(F)(F)F

{"ion_formed": "[CH2-]C(=O)OCCC(C)C(F)(F)F", "atom": "C", "deprotonation_enthalpy_ev": 15.767}